Calculated electron affinities of radicals (isolated molecules, 298.15 K, machine-learned potential, ±0.02 eV)

radical: anion; electron affinity (eV)
- [NH]Cc1ccncc1Br: [NH-]Cc1ccncc1Br; 1.444